Computed positions (Å), a relaxed molecule. Atoms in the order of the SMILES, hydrogens last

{"atoms": ["C", "C", "O", "O", "O", "N", "O", "O", "H", "H", "H"],
 "positions": [[0.244, -1.722, 0.813], [0.036, -0.249, 0.671], [-0.707, 0.462, 1.267], [0.876, 0.206, -0.347], [0.764, 1.597, -0.491], [-0.448, 1.896, -1.306], [-1.087, 0.969, -1.681], [-0.553, 3.072, -1.442], [-0.321, -2.069, 1.671], [1.301, -1.943, 0.938], [-0.104, -2.221, -0.089]]}

SMILES: CC(=O)OO[N+](=O)[O-]